Geometry (calculated, isolated molecules, Å, at the energy minimum):

**O/N=C(\Cl)c1nsnc1S, C3H2ClN3OS2**

12
O/N=C(\Cl)c1nsnc1S C3H2ClN3OS2
H -2.945 -0.970 1.602
N -1.488 -0.290 0.705
S 0.938 -1.883 0.680
N 0.823 1.629 -1.184
C 1.256 -0.424 -0.228
Cl -2.011 2.063 -0.390
N 2.435 -0.201 -0.778
C -1.063 0.695 0.012
O -2.796 -0.158 1.109
H 2.178 -2.347 0.471
S 2.355 1.243 -1.532
C 0.318 0.643 -0.465

Rotational constants (GHz): 1.198, 0.715, 0.448

**O/N=C(\F)n1nnc2cccc(Cc3ncoc3C(F)F)c21, C12H8F3N5O2**

30
O/N=C(\F)n1nnc2cccc(Cc3ncoc3C(F)F)c21 C12H8F3N5O2
H -0.849 -3.329 3.314
N -2.079 0.480 2.934
C -1.616 1.024 -2.354
H 0.749 4.289 0.925
H 1.008 -3.927 1.745
C -0.435 -2.617 2.615
F -2.256 2.591 1.166
C 1.313 -0.506 -3.589
F 2.128 -1.293 -2.843
H 2.090 -0.150 -0.675
C 0.197 0.447 -1.410
C -0.925 -1.310 2.558
H 1.874 -2.274 0.158
C 0.584 -2.934 1.746
H 0.871 -1.106 -4.382
C -0.413 -0.362 1.667
F 2.100 0.437 -4.172
C -1.099 2.064 1.481
H 1.374 1.231 0.155
H -2.592 1.389 -2.618
C 1.161 0.259 -0.287
C 0.287 0.119 -2.720
N -1.173 0.752 1.934
C 1.085 -1.979 0.838
N -1.938 -0.736 3.299
O -0.876 0.487 -3.343
N 0.010 2.670 1.431
C 0.613 -0.679 0.758
N -1.051 1.028 -1.196
O -0.141 3.936 0.866

Rotational constants (GHz): 0.403, 0.230, 0.172